Heats of reaction, computed (isolated molecules, 298.15 K, ±0.6 kcal/mol)

reaction	reaction enthalpy (kcal/mol)
FC1CC2CCCNC12 + hydrogen, [H][H] -> CC(F)C1CCCCN1	-37.6
FC1CC2CCCNC12 + chlorine, ClCl -> FC1CC2CCCNC12Cl + hydrogen chloride, Cl	-36.9
FC1CC2CCCNC12 + chlorine, ClCl -> FC1CC2CC(Cl)CNC12 + hydrogen chloride, Cl	-33.0
FC1CC2CCCNC12 + hydrogen, [H][H] -> CC1CCCNC1CF	-34.8
O=C(O)C(O)C(=O)O + methylamine, CN -> CNC(=O)C(O)C(=O)O + water, O	-13.3
O=C(O)C(O)C(=O)O + methane, C -> lactic acid, CC(O)C(=O)O + formic acid, O=CO	6.3
O=C(O)C(O)C(=O)O -> O=C(O)C(=O)C(=O)O + hydrogen, [H][H]	31.3
O=C(O)C(O)C(=O)O + methane, C -> acetic acid, CC(=O)O + O=C(O)CO	2.4
O=C(O)C(O)C(=O)O -> O=C(O)CO + carbon dioxide, O=C=O	-6.7
O=C(O)C(O)C(=O)O + methanol, CO -> COC(=O)C(O)C(=O)O + water, O	-2.9
O=C(O)C(O)C(=O)O + chlorine, ClCl -> O=C(O)C(O)(Cl)C(=O)O + hydrogen chloride, Cl	-25.8
NC1CC(S)CCC1=O + hydrogen cyanide, C#N -> N#CC1(O)CCC(S)CC1N	-15.7
NC1CC(S)CCC1=O + hydrogen, [H][H] -> NC1CC(S)CCC1O	-17.9
NC1CC(S)CCC1=O + chlorine, ClCl -> NC1CC(S)C(Cl)CC1=O + hydrogen chloride, Cl	-30.0
NC1CC(S)CCC1=O + hydroxylamine, NO -> NC1CC(S)CCC1=NO + water, O	-9.9
NC1CC(S)CCC1=O + methanol, CO -> COC1(O)CCC(S)CC1N	-14.2
NC1CC(S)CCC1=O + water, O -> NC1CC(S)CCC1(O)O	-11.2
NC1CC(S)CCC1=O + methylamine, CN -> CN=C1CCC(S)CC1N + water, O	-0.1
NC1CC(S)CCC1=O + chlorine, ClCl -> NC1CC(S)(Cl)CCC1=O + hydrogen chloride, Cl	-30.1
CC(S)CCC=O + methanol, CO -> COC(O)CCC(C)S	-10.8
CC(S)CCC=O + water, O -> CC(S)CCC(O)O	-5.8
CC(S)CCC=O + hydrogen, [H][H] -> CC(S)CCCO	-15.4
CC(S)CCC=O + methylamine, CN -> CN=CCCC(C)S + water, O	-3.3
CC(S)CCC=O + hydrogen cyanide, C#N -> CC(S)CCC(O)C#N	-11.9
CC(S)CCC=O + hydroxylamine, NO -> CC(S)CCC=NO + water, O	-11.7
CC(S)CCC=O + chlorine, ClCl -> O=CCCC(S)CCl + hydrogen chloride, Cl	-27.6
CC(S)CCC=O + chlorine, ClCl -> CC(S)C(Cl)CC=O + hydrogen chloride, Cl	-30.2